Bonds broken and formed (calculated, gas phase, 298.15 K, bond dissociation enthalpies in kcal/mol, ±0.6 kcal/mol)

O=C(O)C1C=CCCC1c1ccncc1 + O -> O=C(O)C1C=CCCC1O + c1ccncc1
Broken: C-C in O=C(O)C1C=CCCC1c1ccncc1 103.0, O-H in O 118.6
Formed: C-O in O=C(O)C1C=CCCC1O 98.7, C-H in c1ccncc1 111.9
ΔH = 221.6 - 210.6 = 11.0 kcal/mol